Electron affinities of radicals, computed (gas phase, 298.15 K, from a machine-learned potential, ±0.6 kcal/mol)

radical	anion	electron affinity (kcal/mol)
CC(=O)[CH]Nc1cccc(C(C)(C)C)c1	CC(=O)[CH-]Nc1cccc(C(C)(C)C)c1	34.4
CC(=O)[CH]Nc1cccc(C(=O)O)c1	CC(=O)[CH-]Nc1cccc(C(=O)O)c1	39.6
CC(=O)C[N]c1cccc(C(C)(C)C)c1	CC(=O)C[N-]c1cccc(C(C)(C)C)c1	46.5
[CH2]C(=O)CNc1cccc(C(C)(C)C)c1	[CH2-]C(=O)CNc1cccc(C(C)(C)C)c1	53.4
CC(=O)C[N]c1cccc(C(=O)O)c1	CC(=O)C[N-]c1cccc(C(=O)O)c1	54.3
[CH2]C(=O)CNc1cccc(C(=O)O)c1	[CH2-]C(=O)CNc1cccc(C(=O)O)c1	56.2
CC(=O)CNc1cccc(C([O])=O)c1	CC(=O)CNc1cccc(C(=O)[O-])c1	82.7